# Reaction energies, computed (gas phase, 298.15 K, from a machine-learned potential, ±0.6 kcal/mol)

reaction: heat of reaction (kcal/mol) | Gibbs energy of reaction (kcal/mol) | log10 K
CC(=O)OCOCOCC(C)C + methane, C = isobutane, CC(C)C + COCOCOC(C)=O: 6.0 | 3.5 | -2.5
CC(=O)OCOCOCC(C)C + chlorine, ClCl = CC(=O)OCOC(Cl)OCC(C)C + hydrogen chloride, Cl: -31.7 | -31.0 | 22.7
CC(=O)OCOCOCC(C)C + methane, C = ethane, CC + CC(C)COCOCOC=O: 10.8 | 10.5 | -7.7
CC(=O)OCOCOCC(C)C + water, O = acetic acid, CC(=O)O + CC(C)COCOCO: 0.1 | -1.3 | 1.0
CC(=O)OCOCOCC(C)C + chlorine, ClCl = CC(C)COCOCOC(=O)CCl + hydrogen chloride, Cl: -23.0 | -21.8 | 16.0
C=Cc1cccc(C(=O)COC)c1 + hydrogen, [H][H] = CCc1cccc(C(=O)COC)c1: -28.3 | -19.6 | 14.4
C=Cc1cccc(C(=O)COC)c1 + hydrogen cyanide, C#N = C=Cc1cccc(C(O)(C#N)COC)c1: -11.6 | -0.3 | 0.2
C=Cc1cccc(C(=O)COC)c1 + water, O = COCC(=O)c1cccc(C(C)O)c1: -9.8 | 1.6 | -1.2
C=Cc1cccc(C(=O)COC)c1 + hydroxylamine, NO = C=Cc1cccc(C(COC)=NO)c1 + water, O: -9.2 | -7.7 | 5.6
C=Cc1cccc(C(=O)COC)c1 + 1,3-butadiene, C=CC=C = COCC(=O)c1cccc(C2CC=CCC2)c1: -37.8 | -22.7 | 16.6
C=Cc1cccc(C(=O)COC)c1 + hydrogen bromide, Br = COCC(=O)c1cccc(C(C)Br)c1: -16.4 | -5.2 | 3.8
C=Cc1cccc(C(=O)COC)c1 + methanol, CO = C=Cc1cccc(C(O)(COC)OC)c1: -10.6 | 2.5 | -1.8
C=Cc1cccc(C(=O)COC)c1 + methane, C = ethylene, C=C + COCC(=O)c1cccc(C)c1: 6.9 | 5.5 | -4.0
OC(CF)C(O)CCl + methane, C = CC(O)C(O)CCl + fluoromethane, CF: 4.9 | 3.9 | -2.9
OC(CF)C(O)CCl + chlorine, ClCl = OC(CCl)C(O)C(F)Cl + hydrogen chloride, Cl: -29.8 | -29.1 | 21.3
OC(CF)C(O)CCl = OC(C=CF)CCl + water, O: 12.5 | 1.2 | -0.9
OC(CF)C(O)CCl = OC(C=CCl)CF + water, O: 13.4 | 2.0 | -1.4
OC(CF)C(O)CCl = O=C(CCl)C(O)CF + hydrogen, [H][H]: 20.5 | 11.6 | -8.5
OC(CF)C(O)CCl = C=C(O)C(O)CF + hydrogen chloride, Cl: 11.1 | 0.7 | -0.5
OC(CF)C(O)CCl + water, O = OCC(O)C(O)CF + hydrogen chloride, Cl: 4.3 | 5.6 | -4.1
OC(CF)C(O)CCl + chlorine, ClCl = OC(CF)C(O)C(Cl)Cl + hydrogen chloride, Cl: -25.3 | -24.1 | 17.7
CSC(=O)CCCl + chlorine, ClCl = CSC(=O)C(Cl)CCl + hydrogen chloride, Cl: -26.1 | -25.5 | 18.7
CSC(=O)CCCl + methane, C = CCCCl + CSC=O: 8.7 | 6.7 | -4.9
CSC(=O)CCCl + methane, C = CCC(=O)SC + chloromethane, CCl: 3.6 | 1.9 | -1.4
CSC(=O)CCCl + chlorine, ClCl = CSC(=O)CC(Cl)Cl + hydrogen chloride, Cl: -26.6 | -26.0 | 19.1
CSC(=O)CCCl + water, O = CSC(=O)CCO + hydrogen chloride, Cl: 3.7 | 4.6 | -3.3
CSC(=O)CCCl + hydrogen peroxide, OO = CS(=O)C(=O)CCCl + water, O: -41.0 | -39.3 | 28.8
CSC(=O)CCCl = C=CC(=O)SC + hydrogen chloride, Cl: 13.8 | 3.2 | -2.4